Computed reaction enthalpies from bond strengths (gas phase, 298.15 K, bond dissociation enthalpies in kJ/mol, ±1.8 kJ/mol)

C=CCC(C)(C)O + [H][H] -> C=CCC(C)C + O; broken C-O in C=CCC(C)(C)O 406.9, H-H in [H][H] 435.4; formed C-H in C=CCC(C)C 406.9, O-H in O 496.4; ΔH 842.3 - 903.3 = -61.0 kJ/mol